**Electron affinities of radicals (calculated, isolated molecules, 298.15 K, ±1.8 kJ/mol)**

radical         anion            electron affinity (kJ/mol)
COC1NC1([NH])F  COC1NC1([NH-])F  170
COC1[N]C1(N)F   COC1[N-]C1(N)F   214